Bond strengths (calculated, gas phase, 298.15 K, ±0.5 kcal/mol)

**C1CCC2OCC2C1**

bond	radicals formed	bond dissociation enthalpy (kcal/mol)
C-H	C1CCC2OC[C]2C1 + [H]	99.8
C-H	[CH]1CCC2COC2C1 + [H]	97.0
C-H	[CH]1CCCC2COC12 + [H]	96.7
C-H	[CH]1CCC2OCC2C1 + [H]	96.5
C-H	[CH]1OC2CCCCC12 + [H]	96.2
C-H	[CH]1CCCC2OCC12 + [H]	96.0
C-H	C1CCC2CO[C]2C1 + [H]	94.5

**C1CCC2OCC2NC1**

bond	radicals formed	bond dissociation enthalpy (kcal/mol)
C-H	[CH]1CCC2OCC2NC1 + [H]	98.6
C-H	[CH]1CCCNC2COC12 + [H]	98.3
C-H	[CH]1CCNC2COC2C1 + [H]	97.7
C-H	[CH]1OC2CCCCNC12 + [H]	94.5
C-H	C1CC[C]2OCC2NC1 + [H]	93.8
N-H	C1CCC2OCC2[N]C1 + [H]	93.7
C-H	[CH]1CCCC2OCC2N1 + [H]	93.2
C-H	C1CCC2OC[C]2NC1 + [H]	93.2

**C1CCC2OCCC2C1**

bond	radicals formed	bond dissociation enthalpy (kcal/mol)
C-H	[CH]1CCCC2CCOC12 + [H]	99.7
C-H	[CH]1CCC2CCOC2C1 + [H]	99.6
C-H	[CH]1CCCC2OCCC12 + [H]	99.5
C-H	[CH]1CCC2OCCC2C1 + [H]	99.2
C-H	[CH]1COC2CCCCC12 + [H]	98.8
C-H	C1CCC2OCC[C]2C1 + [H]	96.9
C-H	C1CCC2CCO[C]2C1 + [H]	93.4
C-H	[CH]1CC2CCCCC2O1 + [H]	93.4

**C1CCC2OCOC2C1**

bond	radicals formed	bond dissociation enthalpy (kcal/mol)
C-H	[CH]1CCCC2OCOC12 + [H]	99.0
C-H	[CH]1CCC2OCOC2C1 + [H]	98.8
C-H	C1CCC2OCO[C]2C1 + [H]	95.1
C-H	[CH]1OC2CCCCC2O1 + [H]	93.2

**C1CCC2SCC2C1**

bond	radicals formed	bond dissociation enthalpy (kcal/mol)
C-H	[CH]1CCC2CSC2C1 + [H]	98.7
C-H	[CH]1CCC2SCC2C1 + [H]	97.9
C-H	[CH]1CCCC2SCC12 + [H]	97.6
C-H	C1CCC2SC[C]2C1 + [H]	97.4
C-H	[CH]1CCCC2CSC12 + [H]	95.2
C-H	[CH]1SC2CCCCC12 + [H]	95.1
C-H	C1CCC2CS[C]2C1 + [H]	92.0

**C1CCC2SCC2NC1**

bond	radicals formed	bond dissociation enthalpy (kcal/mol)
C-H	[CH]1CCCNC2CSC12 + [H]	98.5
C-H	[CH]1CCC2SCC2NC1 + [H]	97.8
C-H	[CH]1CCNC2CSC2C1 + [H]	97.2
C-H	[CH]1SC2CCCCNC12 + [H]	93.7
N-H	C1CCC2SCC2[N]C1 + [H]	93.0
C-H	[CH]1CCCC2SCC2N1 + [H]	92.9
C-H	C1CC[C]2SCC2NC1 + [H]	91.2
C-H	C1CCC2SC[C]2NC1 + [H]	90.2

**C1CCC2SCCC2C1**

bond	radicals formed	bond dissociation enthalpy (kcal/mol)
C-H	[CH]1CSC2CCCCC12 + [H]	99.0
C-H	[CH]1CCC2SCCC2C1 + [H]	98.9
C-H	[CH]1CCC2CCSC2C1 + [H]	98.9
C-H	[CH]1CCCC2SCCC12 + [H]	98.8
C-H	[CH]1CCCC2CCSC12 + [H]	97.3
C-H	C1CCC2SCC[C]2C1 + [H]	96.6
C-H	[CH]1CC2CCCCC2S1 + [H]	91.0
C-H	C1CCC2CCS[C]2C1 + [H]	89.8

**C1CCC2SCNC2C1**

bond	radicals formed	bond dissociation enthalpy (kcal/mol)
C-H	[CH]1CCC2NCSC2C1 + [H]	99.0
C-H	[CH]1CCCC2SCNC12 + [H]	98.7
C-H	[CH]1CCC2SCNC2C1 + [H]	98.6
C-H	[CH]1CCCC2NCSC12 + [H]	97.3
C-H	C1CCC2SCN[C]2C1 + [H]	93.5
N-H	C1CCC2SC[N]C2C1 + [H]	93.0
C-H	[CH]1NC2CCCCC2S1 + [H]	90.2
C-H	C1CCC2NCS[C]2C1 + [H]	89.6